Isomers of C10H12N2O, computed (isolated molecules, 298.15 K, ±1 kJ/mol)

isomer: relative enthalpy (kJ/mol)
C=C(C)C/C(=N\O)c1ccncc1: 0.0
C=C(C)C/C(=N/O)c1ccncc1: 9.1